Reaction thermochemistry, computed (isolated molecules, 298.15 K, ±0.4 to 1 kcal/mol):

reaction: type, heat of reaction (kcal/mol), Gibbs energy of reaction (kcal/mol), log10 K
O=C(O)CC(O)CCCl + methane (C) → propionic acid (CCC(=O)O) + OCCCCl: exchange of groups with methane, 7.8, 5.0, -3.6
CC(=O)C=NN + hydrogen ([H][H]) → CC(=O)CNN: hydrogenation of the C=N bond, -14.1, -5.2, 3.8
NC(=O)CC(CC[N+](=O)[O-])C(=O)O + chlorine (ClCl) → NC(=O)CC(CC(Cl)[N+](=O)[O-])C(=O)O + hydrogen chloride (Cl): chlorination of a saturated carbon, -24.9, -24.3, 17.8
O=C(O)c1ccc(C2CC2)cc1CO + methane (C) → Cc1ccc(C2CC2)cc1CO + formic acid (O=CO): exchange of groups with methane, 11.5, 8.4, -6.1
C=CCCC(=N)[N+](=O)[O-] + bromine (BrBr) → N=C(CCC(Br)CBr)[N+](=O)[O-]: addition of bromine to the C=C bond, -29.5, -17.3, 12.7
CN(C)N1CCC(Br)CC1 + chlorine (ClCl) → CN(C)N1CCC(Cl)(Br)CC1 + hydrogen chloride (Cl): chlorination of a saturated carbon, -28.5, -27.7, 20.3
NCCOC(=O)CN + methane (C) → CC(=O)OCCN + methylamine (CN): exchange of groups with methane, 4.4, 2.3, -1.7
CC(=Cc1ccc(C#N)cc1)c1ccc(F)cc1 + chlorine (ClCl) → N#Cc1ccc(C=C(CCl)c2ccc(F)cc2)cc1 + hydrogen chloride (Cl): chlorination of a saturated carbon, -26.9, -26.1, 19.1